Calculated positions (pm), molecules relaxed and distorted. Atoms in the order of the SMILES, hydrogens last

## CN(C)c1cccc(P(C)(C)=O)c1

218 zJ higher:
atom x y z
C1 157.1 -118.2 339.2
N2 161.1 -108.3 194.9
C3 200.8 -228.5 124.3
C4 68.8 -25.1 133.7
C5 0.4 74.2 205.8
C6 -88.0 160.5 142.3
C7 -112.7 150.4 6.1
C8 -47.3 50.6 -66.4
P9 -72.7 26.0 -243.3
C10 -31.0 183.8 -319.2
C11 -251.1 10.6 -263.7
O12 -5.5 -74.8 -290.5
C13 41.5 -36.1 -3.9
H14 60.1 -153.1 376.6
H15 179.0 -21.9 385.1
H16 233.9 -188.0 371.5
H17 116.3 -295.1 103.5
H18 273.3 -282.0 185.0
H19 248.6 -203.6 29.8
H20 16.0 85.1 312.0
H21 -138.4 236.1 200.9
H22 -182.0 218.3 -41.7
H23 75.5 201.5 -305.3
H24 -87.3 265.7 -274.7
H25 -52.4 178.5 -425.9
H26 -283.7 -80.8 -214.5
H27 -273.9 4.0 -370.0
H28 -303.8 95.5 -220.3
H29 88.0 -111.9 -65.1

Relaxed:
atom x y z
C1 157.1 -118.2 339.2
N2 161.1 -108.3 194.9
C3 200.8 -228.5 124.3
C4 68.8 -25.1 133.7
C5 0.4 74.2 205.8
C6 -88.0 160.5 142.3
C7 -112.7 150.4 6.1
C8 -47.3 50.6 -66.4
P9 -72.7 26.0 -243.3
C10 -31.0 183.8 -319.2
C11 -251.1 10.6 -263.7
O12 3.8 -88.5 -297.0
C13 41.5 -36.1 -3.9
H14 60.1 -153.1 376.6
H15 179.0 -21.9 385.1
H16 233.9 -188.0 371.5
H17 116.3 -295.1 103.5
H18 273.3 -282.0 185.0
H19 248.6 -203.6 29.8
H20 16.0 85.1 312.0
H21 -138.4 236.1 200.9
H22 -182.0 218.3 -41.7
H23 75.5 201.5 -305.3
H24 -87.3 265.7 -274.7
H25 -52.4 178.5 -425.9
H26 -283.7 -80.8 -214.5
H27 -273.9 4.0 -370.0
H28 -303.8 95.5 -220.3
H29 88.0 -111.9 -65.1

## CC(C)CN(C=O)CB(O)O

425 zJ higher:
atom x y z
C1 -141.2 -239.2 133.7
C2 -35.9 -135.9 91.0
C3 -14.9 -23.9 178.8
C4 -72.5 -98.9 -53.9
N5 4.0 10.0 -125.8
C6 94.8 -44.1 -209.3
O7 189.0 36.6 -264.8
C8 -4.0 149.2 -102.7
B9 105.1 236.6 -48.2
O10 239.5 234.8 -97.3
O11 69.2 323.8 53.2
H12 -133.4 -328.2 53.6
H13 -234.9 -200.5 159.2
H14 -94.6 -267.7 231.0
H15 65.3 -178.0 78.6
H16 -116.1 23.1 185.8
H17 50.8 67.6 153.7
H18 19.9 -46.7 272.0
H19 -76.6 -179.3 -122.3
H20 -168.5 -48.7 -55.5
H21 89.7 -159.2 -230.2
H22 -49.7 185.3 -206.2
H23 -92.7 163.6 -39.9
H24 236.5 170.1 -164.9
H25 140.2 381.8 84.8

Relaxed:
atom x y z
C1 -128.8 -241.0 138.8
C2 -33.1 -135.4 84.9
C3 -22.3 -18.2 181.4
C4 -80.0 -93.0 -54.1
N5 6.3 3.6 -120.9
C6 98.7 -39.2 -207.6
O7 176.3 32.7 -270.1
C8 -18.8 147.8 -105.1
B9 100.9 234.7 -45.8
O10 227.8 227.1 -90.9
O11 68.8 323.0 53.2
H12 -135.6 -327.0 72.0
H13 -229.1 -199.3 150.2
H14 -96.3 -276.6 236.5
H15 66.1 -180.3 73.3
H16 -118.8 31.3 193.1
H17 49.8 56.2 148.0
H18 9.4 -53.0 279.7
H19 -86.7 -181.5 -117.5
H20 -180.2 -50.2 -48.0
H21 99.6 -148.3 -219.7
H22 -45.2 188.2 -203.4
H23 -106.3 158.4 -41.5
H24 232.8 164.6 -165.5
H25 145.1 375.3 78.9